Computed heats of reaction (gas phase, 298.15 K, machine-learned potential, ±3 kJ/mol)

reaction: heat of reaction (kJ/mol); ΔG (kJ/mol); log10 K
- CSc1ccc2c(OC(C)=O)c[nH]c2c1 + O[N+](=O)[O-] ⇌ CSc1cc([N+](=O)[O-])c2c(OC(C)=O)c[nH]c2c1 + O: -119.9; -109.3; 19.2
- CSc1ccc2c(OC(C)=O)c[nH]c2c1 + ClCl ⇌ CC(=O)Oc1c[nH]c2cc(SCCl)ccc12 + Cl: -116.6; -112.0; 19.6
- CSc1ccc2c(OC(C)=O)c[nH]c2c1 + OO ⇌ CC(=O)Oc1c[nH]c2cc(S(C)=O)ccc12 + O: -219.9; -212.3; 37.2
- CSc1ccc2c(OC(C)=O)c[nH]c2c1 + ClCl ⇌ CSc1ccc2c(OC(C)=O)c(Cl)[nH]c2c1 + Cl: -106.8; -105.9; 18.6
- CC(=O)Nc1ccc(C(C)=O)cn1 + ClCl ⇌ CC(=O)c1ccc(NC(=O)CCl)nc1 + Cl: -108.9; -104.0; 18.2
- CC(=O)Nc1ccc(C(C)=O)cn1 + O ⇌ CC(=O)Nc1ccc(C(C)(O)O)cn1: -11.4; 38.3; -6.7
- CC(=O)Nc1ccc(C(C)=O)cn1 + C ⇌ CC(=O)Nc1ccc(C)cn1 + CC=O: 43.5; 31.1; -5.4
- CC(=O)Nc1ccc(C(C)=O)cn1 + CN ⇌ CN=C(C)c1ccc(NC(C)=O)nc1 + O: 0.3; 5.4; -1.0
- CC(=O)CCNC(=O)C(N)c1ccco1 + C ⇌ CCC(C)=O + CNC(=O)C(N)c1ccco1: 28.2; 11.1; -1.9
- CC(=O)CCNC(=O)C(N)c1ccco1 + ClCl ⇌ CC(=O)C(Cl)CNC(=O)C(N)c1ccco1 + Cl: -113.6; -111.0; 19.4
- CC(=O)CCNC(=O)C(N)c1ccco1 + ClCl ⇌ CC(=O)CCNC(=O)C(N)c1occc1Cl + Cl: -110.8; -107.1; 18.8
- CC(=O)CCNC(=O)C(N)c1ccco1 + CO ⇌ COC(C)(O)CCNC(=O)C(N)c1ccco1: -28.8; 31.0; -5.4
- C=CC1CNCCO1 + Cl ⇌ CC(Cl)C1CNCCO1: -76.3; -31.6; 5.5
- C=CC1CNCCO1 + BrBr ⇌ BrCC(Br)C1CNCCO1: -124.1; -76.2; 13.4
- C=CC1CNCCO1 + Br ⇌ CC(Br)C1CNCCO1: -83.8; -38.9; 6.8
- C=CC1CNCCO1 + ClCl ⇌ C=CC1CNC(Cl)CO1 + Cl: -145.0; -143.1; 25.1